Bonds broken and formed, computed (isolated molecules, 298.15 K, bond dissociation enthalpies in kcal/mol, from a machine-learned potential, ±0.5 kcal/mol)

CNC(=O)C(N)C1CC1 + N (ammonia) -> CNC(N)=O + NCC1CC1 (aminomethylcyclopropane): ΔH 1.4 kcal/mol
  broken: C-C in CNC(=O)C(N)C1CC1 82.1, N-H in N (ammonia) 107.2
  formed: C-N in CNC(N)=O 96.5, C-H in NCC1CC1 (aminomethylcyclopropane) 91.4